**Geometry, computed (isolated molecules, Å, at the energy minimum)**

43
C9H20B2FN3O7S
H -0.941 2.149 3.024
H -1.625 -1.573 0.069
H 0.004 3.097 1.243
N 0.100 1.024 0.965
C 0.824 1.241 -2.424
B 0.153 -1.190 -2.155
H 1.274 -0.162 3.738
C -0.851 -1.672 0.836
H 2.526 -0.608 -0.819
C -0.374 2.340 0.557
O 1.229 -0.150 2.780
O -0.199 1.619 3.327
H -1.144 -1.087 1.711
H -0.888 -3.940 -0.630
H 0.333 1.271 -3.396
C -1.880 2.438 0.488
C 0.614 0.120 -0.046
C 0.040 0.287 -1.501
H 0.054 -3.184 2.031
H -1.742 -1.485 -2.290
O 0.406 -1.243 0.336
N 2.865 1.380 -0.334
C 2.165 0.086 -0.072
C -2.488 1.189 -0.095
H 0.878 2.264 -2.057
O -0.921 -1.958 -2.475
F -2.394 2.585 1.794
H 0.647 -3.724 -0.175
H -1.632 -3.481 1.633
N -0.260 -4.021 0.160
H 0.025 2.601 -0.416
B 0.375 0.837 2.366
O 3.821 1.340 -1.093
H 1.361 -2.490 -2.928
O 1.395 -1.632 -2.499
H -2.395 0.375 0.616
S -1.751 0.781 -1.689
H 1.834 0.872 -2.590
C -0.682 -3.128 1.228
H 2.480 -0.217 0.923
H -2.180 3.331 -0.060
O 2.485 2.386 0.248
H -3.543 1.334 -0.326

Structure: C[C@]1(B(O)O)SC[C@@H](F)CN(B(O)O)[C@@]1(C[N+](=O)[O-])OCCN

53
C18H29BN2O2S
H -0.259 -1.372 2.798
C 3.450 -0.858 -1.678
N -2.854 -1.049 0.469
C 0.266 0.791 -2.594
C -0.183 -1.590 -2.691
H 1.024 1.797 2.506
C 0.043 1.465 2.845
C -0.059 -0.201 0.980
H -0.746 -2.730 0.125
B -0.889 2.167 0.622
H -0.440 2.296 3.365
H -2.040 -0.177 3.000
H 4.006 -1.675 -2.136
C 1.129 -1.872 -2.316
O -1.923 3.051 0.503
H 4.285 0.493 -3.136
H 2.760 2.288 -2.675
H -0.468 4.082 -1.120
C -2.497 -2.235 1.248
C -3.260 0.105 1.258
H 3.515 -0.980 -0.593
H -3.514 0.898 0.551
S -0.385 2.424 -2.783
H -0.851 -3.514 1.700
C -1.009 -2.566 1.175
C -0.614 -0.274 -2.812
H -2.806 -2.122 2.294
C -0.809 0.970 1.659
H 4.800 0.873 -1.493
H 1.223 3.591 -1.396
C 2.003 -0.816 -2.100
H -0.882 -2.396 -2.868
C 1.588 0.508 -2.257
H -2.594 1.443 2.770
O 0.207 2.359 -0.170
H -3.592 -1.274 -0.180
H 0.195 0.664 3.572
C -0.027 -1.535 1.741
C 2.731 1.447 -1.982
H 1.393 -2.976 2.085
C 0.205 3.237 -1.261
H -3.049 -3.094 0.862
C -2.183 0.583 2.226
H 0.975 0.125 0.852
H -1.644 -0.060 -3.060
H -2.646 2.858 1.101
H 1.638 -2.121 0.729
H 1.459 -2.897 -2.206
C 3.961 0.530 -2.095
H -0.461 -0.376 -0.016
N 1.354 -2.038 1.701
H 2.638 1.849 -0.969
H -4.164 -0.097 1.854

Structure: C[C@]1(B(O)OCSc2cccc3c2CCC3)CCNCC[C@@H](N)C1